## Conformers, calculated (isolated molecules, atoms numbered as in the SMILES, hydrogens last, machine-learned potential, ±0.4 kJ/mol)

### N#COc1occ(S(=O)(=O)N[C@@H]2CC[C@@H](Cl)S2)c1F

| conformer | shape | energy above the lowest (kJ/mol) |
| --- | --- | --- |
| 1 | C2-O3-C4-O5 -75°; C6-C7-S8-O9 5°; C7-S8-N11-C12 -65°; S8-N11-C12-C13 -94° | 0.0 |
| 2 | C2-O3-C4-O5 75°; C6-C7-S8-O9 5°; C7-S8-N11-C12 -74°; S8-N11-C12-C13 -94° | 3.2 |
| 3 | C2-O3-C4-O5 75°; C6-C7-S8-O9 135°; C7-S8-N11-C12 -77°; S8-N11-C12-C13 -93° | 3.2 |
| 4 | C2-O3-C4-O5 -64°; C6-C7-S8-O9 11°; C7-S8-N11-C12 -62°; S8-N11-C12-C13 -149° | 7.4 |
| 5 | C2-O3-C4-O5 -4°; C6-C7-S8-O9 -9°; C7-S8-N11-C12 92°; S8-N11-C12-C13 -90° | 8.2 |

### N#COc1occ(S(=O)(=O)N[C@@H]2CC[C@H](Cl)S2)c1F

| conformer | shape | energy above the lowest (kJ/mol) |
| --- | --- | --- |
| 1 | C2-O3-C4-O5 -78°; C6-C7-S8-O9 -2°; C7-S8-N11-C12 -64°; S8-N11-C12-C13 -159° | 0.0 |
| 2 | C2-O3-C4-O5 70°; C6-C7-S8-O9 -134°; C7-S8-N11-C12 -66°; S8-N11-C12-C13 -160° | 1.6 |
| 3 | C2-O3-C4-O5 81°; C6-C7-S8-O9 10°; C7-S8-N11-C12 -70°; S8-N11-C12-C13 -153° | 9.3 |
| 4 | C2-O3-C4-O5 75°; C6-C7-S8-O9 139°; C7-S8-N11-C12 -74°; S8-N11-C12-C13 -97° | 14.5 |

### C#Cc1ccc2c(C=C)c[nH]c2c1

| conformer | shape | energy above the lowest (kJ/mol) |
| --- | --- | --- |
| 1 | C6-C7-C8-C9 -2° | 0.0 |
| 2 | C6-C7-C8-C9 -179° | 3.1 |

### COC(=O)CN(C)C(=O)CC#N

| conformer | shape | energy above the lowest (kJ/mol) |
| --- | --- | --- |
| 1 | C1-O2-C3-O4 -1°; O2-C3-C5-N6 -174°; C3-C5-N6-C7 -80°; C5-N6-C8-O9 8°; N6-C8-C10-C11 -61° | 0.0 |
| 2 | C1-O2-C3-O4 -2°; O2-C3-C5-N6 160°; C3-C5-N6-C7 -82°; C5-N6-C8-O9 -167°; N6-C8-C10-C11 61° | 2.7 |
| 3 | C1-O2-C3-O4 -1°; O2-C3-C5-N6 -178°; C3-C5-N6-C7 -79°; C5-N6-C8-O9 9°; N6-C8-C10-C11 69° | 3.6 |
| 4 | C1-O2-C3-O4 -2°; O2-C3-C5-N6 3°; C3-C5-N6-C7 80°; C5-N6-C8-O9 -10°; N6-C8-C10-C11 -69° | 4.7 |

### CC(=O)CCC(=O)N(C)CCCl

| conformer | shape | energy above the lowest (kJ/mol) |
| --- | --- | --- |
| 1 | C1-C2-C4-C5 -150°; C2-C4-C5-C6 65°; C4-C5-C6-O7 9°; C5-C6-N8-C9 4°; C6-N8-C10-C11 80° | 0.0 |
| 2 | C1-C2-C4-C5 -164°; C2-C4-C5-C6 65°; C4-C5-C6-O7 27°; C5-C6-N8-C9 178°; C6-N8-C10-C11 82° | 1.8 |
| 3 | C1-C2-C4-C5 -158°; C2-C4-C5-C6 64°; C4-C5-C6-O7 25°; C5-C6-N8-C9 179°; C6-N8-C10-C11 83° | 1.9 |
| 4 | C1-C2-C4-C5 145°; C2-C4-C5-C6 -65°; C4-C5-C6-O7 -4°; C5-C6-N8-C9 179°; C6-N8-C10-C11 108° | 4.7 |
| 5 | C1-C2-C4-C5 179°; C2-C4-C5-C6 -178°; C4-C5-C6-O7 2°; C5-C6-N8-C9 6°; C6-N8-C10-C11 -75° | 6.0 |